Proton affinities, calculated (gas phase, 298.15 K, from a machine-learned potential, ±0.02 eV):

COCC(=O)Nc1cccc(O)c1:

{"ion_formed": "COCC(=[OH+])Nc1cccc(O)c1", "atom": "O", "proton_affinity_ev": 9.243}
{"ion_formed": "COCC(=O)Nc1cccc([OH2+])c1", "atom": "O", "proton_affinity_ev": 7.955}

CCc1cc(O)nc(C(C)=O)n1:

{"ion_formed": "CCc1cc(O)nc(C(C)=O)[nH+]1", "atom": "N", "proton_affinity_ev": 9.810}
{"ion_formed": "CCc1cc(O)[nH+]c(C(C)=O)n1", "atom": "N", "proton_affinity_ev": 9.506}
{"ion_formed": "CCc1cc(O)nc(C(C)=[OH+])n1", "atom": "O", "proton_affinity_ev": 9.122}
{"ion_formed": "CCc1cc([OH2+])nc(C(C)=O)n1", "atom": "O", "proton_affinity_ev": 7.328}

CC(=O)NC(C)CCC#N:

{"ion_formed": "CC(=[OH+])NC(C)CCC#N", "atom": "O", "proton_affinity_ev": 9.395}
{"ion_formed": "CC(=O)NC(C)CCC#[NH+]", "atom": "N", "proton_affinity_ev": 8.459}

CCNS(=O)(=O)c1cccc(SC)c1:

{"ion_formed": "CCNS(=O)(=[OH+])c1cccc(SC)c1", "atom": "O", "proton_affinity_ev": 8.697}
{"ion_formed": "CCNS(=O)(=O)c1cccc([SH+]C)c1", "atom": "S", "proton_affinity_ev": 8.539}